Reaction enthalpies from bond strengths, calculated (isolated molecules, 298.15 K, bond dissociation enthalpies in kJ/mol, machine-learned potential, ±3 kJ/mol)

CC(=O)OCOCOCc1cccs1 + C -> COCOCc1cccs1 + COC(C)=O
Broken: O-C in CC(=O)OCOCOCc1cccs1 370.5, C-H in C 438.0
Formed: O-C in COCOCc1cccs1 347.3, C-H in COC(C)=O 415.7
ΔH = 808.5 - 763.0 = 45.5 kJ/mol